# Acidities of CC(=O)NC1CCC(=O)C(N)C1 (computed, isolated molecules, 298.15 K, machine-learned potential, ±2 kJ/mol)

ion formed,atom,deprotonation enthalpy (kJ/mol)
CC(=O)[N-]C1CCC(=O)C(N)C1,N,1461.3
CC(=O)NC1C[CH-]C(=O)C(N)C1,C,1486.3
CC(=O)NC1CCC(=O)[C-](N)C1,C,1487.9
CC(=O)NC1CCC(=O)C([NH-])C1,N,1542.6
[CH2-]C(=O)NC1CCC(=O)C(N)C1,C,1547.7